Calculated positions (Å), displacements from the relaxed shape (Å), forces (eV/Å, ±0.009) and work on the way back, half of force times distance (eV), a distorted molecule. Atoms in the order of the SMILES, hydrogens last

**CC(=O)O[C@H]1C(=O)NC(=O)[C@H]1C(F)F**

| atom | x (Å) | y (Å) | z (Å) | dx (Å) | dy (Å) | dz (Å) | Fx (eV/Å) | Fy (eV/Å) | Fz (eV/Å) | work (eV) |
| --- | --- | --- | --- | --- | --- | --- | --- | --- | --- | --- |
| C1 | -2.238 | 2.105 | 1.106 | -0.021 | -0.044 | 0.050 | 0.015 | 1.585 | -0.852 | 0.056 |
| C2 | -1.265 | 1.031 | 1.295 | 0.047 | 0.048 | 0.016 | 0.053 | -3.054 | -0.563 | 0.077 |
| O3 | -0.710 | 0.657 | 2.304 | 0.075 | -0.011 | -0.008 | -0.418 | 0.939 | -1.054 | 0.017 |
| O4 | -1.140 | 0.274 | 0.076 | -0.011 | -0.020 | -0.047 | -0.239 | 1.584 | 1.812 | 0.057 |
| C5 | -0.274 | -0.790 | 0.241 | -0.024 | 0.012 | 0.009 | 1.305 | -1.415 | -0.449 | 0.026 |
| C6 | -0.516 | -1.821 | -0.859 | 0.023 | -0.031 | 0.034 | -4.163 | -0.588 | -0.456 | 0.047 |
| O7 | -1.683 | -2.196 | -1.205 | -0.077 | -0.075 | 0.118 | 4.714 | 0.936 | 0.713 | 0.175 |
| N8 | 0.725 | -2.269 | -1.278 | 0.032 | 0.022 | 0.011 | -1.874 | -2.766 | -2.488 | 0.074 |
| C9 | 1.825 | -1.678 | -0.801 | 0.044 | -0.050 | -0.039 | -8.456 | 4.911 | 3.667 | 0.380 |
| O10 | 2.907 | -1.884 | -0.970 | -0.029 | -0.006 | 0.013 | 9.017 | -2.203 | -1.825 | 0.136 |
| C11 | 1.230 | -0.500 | 0.089 | -0.016 | -0.009 | -0.015 | 0.968 | 0.982 | 0.666 | 0.017 |
| C12 | 1.561 | 0.892 | -0.607 | -0.020 | 0.086 | 0.004 | 3.121 | -8.525 | -2.369 | 0.403 |
| F13 | 0.936 | 0.842 | -1.799 | 0.016 | -0.023 | -0.003 | -0.396 | 0.857 | -0.872 | 0.012 |
| F14 | 1.251 | 1.842 | 0.079 | 0.054 | -0.032 | -0.048 | -2.267 | 6.012 | 3.572 | 0.243 |
| H15 | -1.728 | 2.820 | 0.409 | -0.022 | -0.047 | -0.009 | -0.374 | -0.185 | 0.775 | -0.005 |
| H16 | -2.403 | 2.557 | 2.095 | 0.056 | -0.048 | 0.087 | -0.280 | 0.005 | -0.662 | 0.037 |
| H17 | -3.153 | 1.838 | 0.524 | -0.034 | 0.011 | -0.016 | 0.746 | -0.229 | 0.918 | 0.021 |
| H18 | -0.435 | -1.336 | 1.184 | -0.011 | -0.019 | 0.007 | -0.097 | 0.371 | -0.160 | 0.004 |
| H19 | 0.834 | -2.997 | -2.000 | 0.049 | 0.030 | -0.029 | -0.406 | 0.472 | 0.647 | 0.012 |
| H20 | 1.783 | -0.460 | 1.058 | 0.024 | 0.022 | -0.004 | -0.510 | -0.191 | -0.620 | 0.007 |
| H21 | 2.660 | 0.829 | -0.759 | 0.012 | -0.058 | 0.051 | -0.458 | 0.503 | -0.399 | 0.028 |

Sum of the work: 1.822 eV. Energy above the relaxed shape: 1.732 eV